# Computed isomers (isolated molecules, 298.15 K)

## C10H11NO3 (±3 kJ/mol)

isomer: ΔH relative to the lowest isomer listed (kJ/mol)
C=CC[C@H](O)c1ccc([N+](=O)[O-])cc1: 372
CC(=O)NCC(=O)Oc1ccccc1: 0
COC[C@](O)(C#N)Oc1ccccc1: 189
COc1ccc(CC(=O)C(N)=O)cc1: 55

## C15H18N2O2S2 (±1.3 kJ/mol)

C=C[C@]1(N(C)C(=O)c2ccccc2)SC[C@@](C)(/C=N/O)S1: 0
C=C[C@]1(N(C)C(=O)c2ccccc2)SC[C@@](C)(/C=N\O)S1: 7
C=C[C@]1(N(C)C(=O)c2ccccc2)SC[C@](C)(/C=N\O)S1: 9
C=C[C@]1(N(C)C(=O)c2ccccc2)SC[C@](C)(/C=N/O)S1: 2

## C4H6OS (±1.2 kJ/mol)

C[S@](=O)C1=CC1: 246
CC(=S)[C@H]1CO1: 75
S[C@H]1C=COC1: 1
CSC(C)=C=O: 0
OCC1=C[C@H]1S: 171

## C11H14N2O (±1 kJ/mol)

CN(C)c1cccc(/C=C\C(N)=O)c1: 14
CN(C)c1cccc(/C=C/C(N)=O)c1: 0

## C8H17BrOSi (±0.9 kJ/mol)

C[Si](C)(C)CC[C@H](Br)[C@@H]1CO1: 5
C[Si](C)(C)CC[C@H](Br)[C@H]1CO1: 0

## C7H13NOSi (±0.8 kJ/mol)

O=C(C[SiH3])/N=C\C1CCC1: 4
O=C(C[SiH3])/N=C/C1CCC1: 0

## C8H10N6OS (±1.1 kJ/mol)

CSc1cnn(Cc2c[nH]nn2)c1/C=N/O: 0
CSc1cnn(Cc2c[nH]nn2)c1/C=N\O: 9

## C12H16N2O2 (±1.1 kJ/mol)

O=[N+]([O-])[C@H]1CCC[C@@H](Cc2ccccc2)N1: 0
O=[N+]([O-])[C@H]1CCC[C@H](Cc2ccccc2)N1: 10